Conformers (computed, isolated molecules, atoms numbered as in the SMILES, hydrogens last, machine-learned potential, ±0.4 kJ/mol)

CC(C)(C)/C(CC(F)F)=N\O

conformer: shape, relative energy (kJ/mol)
1: C1-C2-C5-C6 5°; C2-C5-C6-C7 97°; C5-C6-C7-F8 -63°; C5-N10-O11-H24 179°, 0.0
2: C1-C2-C5-C6 3°; C2-C5-C6-C7 -172°; C5-C6-C7-F8 -172°; C5-N10-O11-H24 178°, 1.6
3: C1-C2-C5-C6 8°; C2-C5-C6-C7 79°; C5-C6-C7-F8 -176°; C5-N10-O11-H24 -179°, 5.8
4: C1-C2-C5-C6 -113°; C2-C5-C6-C7 91°; C5-C6-C7-F8 61°; C5-N10-O11-H24 -179°, 7.4

NC/C=C(/O)CCC(=O)O

1: H11-N1-C2-C3 -59°; N1-C2-C3-C4 106°; C3-C4-O5-H16 0°; C3-C4-C6-C7 -120°; C4-C6-C7-C8 70°; hydrogen bond N1-H···O9 2.26 Å, 0.0
2: H11-N1-C2-C3 -51°; N1-C2-C3-C4 111°; C3-C4-O5-H16 -167°; C3-C4-C6-C7 102°; C4-C6-C7-C8 74°; hydrogen bond O5-H···O9 1.88 Å, 1.5
3: H11-N1-C2-C3 66°; N1-C2-C3-C4 -126°; C3-C4-O5-H16 2°; C3-C4-C6-C7 -111°; C4-C6-C7-C8 73°, 4.1
4: H11-N1-C2-C3 64°; N1-C2-C3-C4 -119°; C3-C4-O5-H16 0°; C3-C4-C6-C7 -110°; C4-C6-C7-C8 -178°, 6.2
5: H11-N1-C2-C3 179°; N1-C2-C3-C4 118°; C3-C4-O5-H16 1°; C3-C4-C6-C7 -118°; C4-C6-C7-C8 -177°, 7.0

NC/C=C(\O)CCC(=O)O

1: H11-N1-C2-C3 -173°; N1-C2-C3-C4 36°; C3-C4-O5-H16 -11°; C3-C4-C6-C7 118°; C4-C6-C7-C8 178°; hydrogen bond O5-H···N1 1.84 Å, 0.0
2: H11-N1-C2-C3 -171°; N1-C2-C3-C4 34°; C3-C4-O5-H16 -10°; C3-C4-C6-C7 -112°; C4-C6-C7-C8 64°; hydrogen bond O5-H···N1 1.84 Å, 3.6
3: H11-N1-C2-C3 -174°; N1-C2-C3-C4 38°; C3-C4-O5-H16 -13°; C3-C4-C6-C7 -2°; C4-C6-C7-C8 180°; hydrogen bond O5-H···N1 1.84 Å, 4.2
4: H11-N1-C2-C3 70°; N1-C2-C3-C4 37°; C3-C4-O5-H16 -12°; C3-C4-C6-C7 128°; C4-C6-C7-C8 79°; hydrogen bond O5-H···N1 1.84 Å, 4.8
5: H11-N1-C2-C3 -73°; N1-C2-C3-C4 -32°; C3-C4-O5-H16 12°; C3-C4-C6-C7 124°; C4-C6-C7-C8 96°; hydrogen bond O5-H···N1 1.77 Å, 7.4